## Proton affinities (computed, isolated molecules, 298.15 K, from a machine-learned potential, ±0.5 kcal/mol)

### C#CNC(=O)NN(C)C

ion formed: atom, proton affinity (kcal/mol)
- C#CNC(=O)N[NH+](C)C: N, 220.3
- C#CNC(=[OH+])NN(C)C: O, 217.5

### C=CCNC(=O)NCF

- C=CCNC(=[OH+])NCF: O, 215.5

### C=CCNC(N)=O

- C=CCNC(N)=[OH+]: O, 217.5